## Isomers (computed, isolated molecules, 298.15 K)

### C12H14FNO (±1 kJ/mol)

isomer: enthalpy above the lowest of these (kJ/mol)
- CN(C)CC(=O)/C=C/c1ccc(F)cc1: 0
- CN(C)CC(=O)/C=C\c1ccc(F)cc1: 21

### C6H12BNO3 (±0.9 kJ/mol)

- C/N=C(\CB(O)O)CC(C)=O: 0
- C/N=C(/CB(O)O)CC(C)=O: 0

### C5H13NSSi (±0.8 kJ/mol)

- C[Si](C)(C)[C@@H]1N[C@@H]1S: 6
- C[Si](C)(C)[C@@H]1N[C@H]1S: 0

### C14H22FN3O4S (±1.4 kJ/mol)

- C[C@@H]1C[C@](F)(S(C)(=O)=O)O[C@@H](C(=O)n2nccn2)[C@@H]1C(C)(C)C: 16
- C[C@@H]1C[C@@](F)(S(C)(=O)=O)O[C@H](C(=O)n2nccn2)[C@H]1C(C)(C)C: 0
- C[C@@H]1C[C@@](F)(S(C)(=O)=O)O[C@@H](C(=O)n2nccn2)[C@H]1C(C)(C)C: 4

### C7H6ClN3 (±2 kJ/mol)

- Nc1ccc2nc(Cl)[nH]c2c1: 0
- CCc1nncc(C#N)c1Cl: 175
- NCC#Cc1ccnnc1Cl: 322

### C9H15N5O2S (±1.1 kJ/mol)

- C[C@@H](N)c1nnnc2c1C[C@@H](S(N)(=O)=O)CC2: 0
- C[C@@H](N)c1nnnc2c1C[C@H](S(N)(=O)=O)CC2: 1